## Conformers, computed (isolated molecules, atoms numbered as in the SMILES, hydrogens last, from a machine-learned potential, ±0.4 kJ/mol)

### O=C(N[C@H]1NC[C@H]2CCSCCC[C@@H]21)Oc1nnc[nH]1

conformer	shape	relative energy (kJ/mol)
1	O1-C2-N3-C4 3°; C2-N3-C4-N5 124°; O1-C2-O15-C16 1°; C2-O15-C16-N17 -179°; hydrogen bond N20-H···O1 2.02 Å	0.0
2	O1-C2-N3-C4 -1°; C2-N3-C4-N5 149°; O1-C2-O15-C16 2°; C2-O15-C16-N17 176°; hydrogen bond N20-H···O1 2.02 Å	0.1
3	O1-C2-N3-C4 -176°; C2-N3-C4-N5 174°; O1-C2-O15-C16 -10°; C2-O15-C16-N17 -170°; hydrogen bond N20-H···O1 2.04 Å	4.5
4	O1-C2-N3-C4 -3°; C2-N3-C4-N5 -59°; O1-C2-O15-C16 0°; C2-O15-C16-N17 178°; hydrogen bond N20-H···O1 2.03 Å	8.4

### O=C(N[C@H]1NCC[C@H](B(O)O)CCS1)c1occc1C(F)(F)F

conformer	shape	relative energy (kJ/mol)
1	O1-C2-N3-C4 3°; C2-N3-C4-N5 65°; C7-C8-B9-O10 80°; C8-B9-O10-H32 -176°; C8-B9-O11-H33 -2°	0.0
2	O1-C2-N3-C4 3°; C2-N3-C4-N5 64°; C7-C8-B9-O10 19°; C8-B9-O10-H32 177°; C8-B9-O11-H33 -176°	8.5
3	O1-C2-N3-C4 0°; C2-N3-C4-N5 87°; C7-C8-B9-O10 -18°; C8-B9-O10-H32 2°; C8-B9-O11-H33 -3°	15.5
4	O1-C2-N3-C4 -10°; C2-N3-C4-N5 136°; C7-C8-B9-O10 -37°; C8-B9-O10-H32 -177°; C8-B9-O11-H33 -4°	15.8
5	O1-C2-N3-C4 2°; C2-N3-C4-N5 -51°; C7-C8-B9-O10 26°; C8-B9-O10-H32 176°; C8-B9-O11-H33 -177°; hydrogen bond N5-H···O1 2.18 Å	19.3

### O=C(N[C@H]1NCC[C@H](OC(F)(F)F)N1)[C@H]1CCCSCC1

conformer	shape	relative energy (kJ/mol)
1	O1-C2-N3-C4 -4°; C2-N3-C4-N5 -66°; C7-C8-O9-C10 142°; C8-O9-C10-F11 57°; O1-C2-C15-C16 132°; N3 on C4 equatorial; O9 on C8 axial; hydrogen bond N14-H···O1 2.19 Å	0.0
2	O1-C2-N3-C4 -2°; C2-N3-C4-N5 -64°; C7-C8-O9-C10 144°; C8-O9-C10-F11 59°; O1-C2-C15-C16 -50°; N3 on C4 equatorial; O9 on C8 axial; hydrogen bond N14-H···O1 2.25 Å	4.2
3	O1-C2-N3-C4 -4°; C2-N3-C4-N5 178°; C7-C8-O9-C10 145°; C8-O9-C10-F11 174°; O1-C2-C15-C16 -52°	7.5
4	O1-C2-N3-C4 -7°; C2-N3-C4-N5 -178°; C7-C8-O9-C10 104°; C8-O9-C10-F11 63°; O1-C2-C15-C16 -29°; hydrogen bond N14-H···O1 2.28 Å	9.5
5	O1-C2-N3-C4 168°; C2-N3-C4-N5 170°; C7-C8-O9-C10 150°; C8-O9-C10-F11 57°; O1-C2-C15-C16 -32°	14.7